Reaction enthalpies from bond strengths (calculated, isolated molecules, 298.15 K, bond dissociation enthalpies in kcal/mol, ±0.5 kcal/mol)

C#Cc1nc(CC)c[nH]1 + S -> CS + C#Cc1nc(C)c[nH]1
Broken: C-C in C#Cc1nc(CC)c[nH]1 79.3, S-H in S 90.9
Formed: C-S in CS 74.4, C-H in C#Cc1nc(C)c[nH]1 91.4
ΔH = 170.2 - 165.8 = 4.4 kcal/mol